Conformers (calculated, isolated molecules, atoms numbered as in the SMILES, hydrogens last, machine-learned potential, ±0.4 kJ/mol)

**C#Cc1cccc2ccc(C3CC3)cc12**

conformer: shape, relative energy (kJ/mol)
- 1: C9-C10-C11-C12 35°, 0.00
- 2: C9-C10-C11-C12 -145°, 0.61
- 3: C9-C10-C11-C12 159°, 3.22

**C#Cc1cccc2ccc(CN)cc12**

- 1: C9-C10-C11-N12 53°; C10-C11-N12-H23 66°, 0.00
- 2: C9-C10-C11-N12 74°; C10-C11-N12-H23 -61°, 1.00
- 3: C9-C10-C11-N12 165°; C10-C11-N12-H23 174°, 2.18

**C#Cc1cccc2ccc(NC(C)=O)cc12**

- 1: C9-C10-N11-C12 -2°; C10-N11-C12-C13 -178°, 0.00
- 2: C9-C10-N11-C12 178°; C10-N11-C12-C13 -176°, 0.87
- 3: C9-C10-N11-C12 -141°; C10-N11-C12-C13 0°, 8.67
- 4: C9-C10-N11-C12 -1°; C10-N11-C12-C13 1°, 16.81

**C#Cc1cccc2ccc(OC)cc12**

- 1: C9-C10-O11-C12 180°, 0.00
- 2: C9-C10-O11-C12 -1°, 9.19